Distorted molecules, computed positions (Å) and forces (eV/Å, ±0.009). Atoms in the order of the SMILES, hydrogens last

# COC(=O)CCC(=O)c1ccc(C#N)cc1

Energy above the relaxed shape: 4.680 eV

{"atoms": ["C", "O", "C", "O", "C", "C", "C", "O", "C", "C", "C", "C", "C", "N", "C", "C", "H", "H", "H", "H", "H", "H", "H", "H", "H", "H", "H"],
 "positions": [[3.758, 3.104, 0.94], [2.499, 3.316, 0.425], [1.951, 2.235, -0.263], [2.566, 1.213, -0.23], [0.726, 2.552, -0.812], [-0.1, 1.116, -1.135], [-0.462, 0.45, 0.251], [-0.19, 0.962, 1.271], [-1.037, -0.888, 0.034], [-1.332, -1.44, -1.002], [-2.113, -2.691, -1.228], [-2.201, -3.485, 0.051], [-3.016, -4.751, 0.048], [-3.401, -5.762, 0.093], [-2.083, -2.803, 1.255], [-1.416, -1.623, 1.221], [3.756, 2.452, 1.751], [4.551, 2.888, 0.275], [3.985, 4.08, 1.42], [0.78, 3.031, -1.702], [0.125, 3.159, -0.141], [-1.029, 1.323, -1.712], [0.357, 0.433, -1.686], [-1.203, -1.022, -1.944], [-2.311, -3.155, -2.093], [-2.22, -3.37, 2.337], [-1.138, -1.025, 2.177]],
 "forces": [[0.798, 2.727, 1.577], [-1.96, -0.279, -1.831], [4.807, 0.814, 3.451], [-0.14, -1.256, -0.819], [-5.567, -3.605, -0.192], [-2.246, 5.034, 3.774], [0.788, 0.025, -4.94], [0.132, 0.782, 2.648], [1.071, 2.126, 12.116], [-4.909, -6.926, -11.915], [3.162, 0.572, 8.491], [-3.674, 0.494, -3.901], [5.947, 11.163, -0.456], [-4.305, -10.024, 0.375], [1.317, -1.929, 3.319], [1.218, 3.426, 2.512], [-0.102, -1.658, 1.062], [0.383, -0.463, -1.085], [0.132, -0.427, -0.44], [0.5, 1.655, -2.755], [0.054, -0.106, 0.073], [0.405, 0.243, 0.617], [2.84, -2.611, -2.32], [0.624, 1.219, -1.546], [-0.613, -1.128, -3.237], [0.061, 1.561, -3.112], [-0.728, -1.43, -1.463]]}

# CN(CC=O)C(=O)CCC#N

Energy above the relaxed shape: 4.707 eV

{"atoms": ["C", "N", "C", "C", "O", "C", "O", "C", "C", "C", "N", "H", "H", "H", "H", "H", "H", "H", "H", "H", "H"],
 "positions": [[1.434, -0.698, 1.205], [0.195, 0.036, 1.184], [-0.618, 0.019, 2.114], [-1.524, -1.34, 2.161], [-1.477, -2.147, 1.104], [-0.437, 0.629, -0.072], [-1.618, 0.843, -0.204], [0.354, 0.517, -1.206], [-0.061, 1.143, -2.379], [0.748, 1.052, -3.647], [1.495, 1.239, -4.469], [1.753, -0.77, 2.314], [2.128, -0.265, 0.567], [1.255, -1.698, 0.81], [-0.283, -0.135, 3.216], [-1.502, 0.768, 2.314], [-2.372, -1.59, 2.878], [1.362, 1.012, -1.089], [0.798, -0.553, -1.39], [-1.084, 0.49, -2.745], [-0.399, 2.063, -2.262]],
 "forces": [[-1.12, -1.18, 2.15], [3.598, 3.741, -9.184], [-9.3, -2.939, 11.591], [-0.798, -3.085, -5.968], [0.157, 3.578, 5.071], [-0.905, -3.194, 3.171], [0.012, 0.867, 1.451], [8.414, -2.286, -0.598], [-4.507, -5.245, -6.878], [-2.175, 0.259, 4.964], [2.387, 0.226, -3.219], [-0.17, 0.195, -1.98], [1.522, 1.057, -0.642], [0.01, -0.309, 0.284], [0.675, 0.883, -1.517], [1.988, -0.592, -1.233], [1.249, 0.612, -0.212], [-0.438, -0.313, 0.961], [-1.458, 1.527, 0.449], [2.175, 1.973, 0.887], [-1.31, 4.226, 0.452]]}

# C#C/C=C/C=C/c1ccc(F)cc1

Energy above the relaxed shape: 6.242 eV

{"atoms": ["C", "C", "C", "C", "C", "C", "C", "C", "C", "C", "F", "C", "C", "H", "H", "H", "H", "H", "H", "H", "H", "H"],
 "positions": [[-3.502, -0.709, -4.899], [-2.901, -0.915, -4.016], [-1.869, -1.115, -2.903], [-1.362, -0.099, -2.125], [-0.656, -0.324, -0.952], [-0.171, 0.584, -0.027], [0.65, 0.556, 1.059], [1.126, -0.86, 1.628], [2.021, -0.785, 2.614], [2.381, 0.173, 3.364], [3.057, 0.217, 4.371], [1.848, 1.482, 2.983], [1.234, 1.635, 1.867], [-4.02, -0.628, -5.739], [-1.477, -2.157, -2.744], [-1.664, 0.864, -2.206], [-0.15, -1.376, -0.792], [-0.517, 1.618, -0.511], [1.031, -1.558, 0.906], [2.509, -1.837, 2.867], [1.952, 2.36, 3.52], [0.435, 2.589, 1.483]],
 "forces": [[-7.713, 2.407, -10.889], [12.066, -3.078, 15.626], [-0.887, 0.015, -1.155], [-1.197, -2.908, -0.592], [4.423, -3.499, 2.994], [-3.389, 3.511, -5.336], [4.222, -4.551, 5.121], [-2.017, 7.75, -2.846], [1.851, -9.889, -0.199], [-3.923, 8.749, -2.895], [4.375, -1.301, 5.797], [2.526, -2.165, 2.628], [-8.558, 1.642, -7.482], [-1.906, 0.49, -2.786], [-0.7, 1.169, -0.147], [-1.18, 2.852, -0.877], [-1.599, 1.543, -0.503], [0.883, -1.297, 1.875], [-0.384, -2.955, -1.322], [-0.882, 2.044, -0.275], [0.762, 1.204, 1.638], [3.228, -1.73, 1.623]]}

# CC(=O)C[C@H]1CC(=O)NC1=O

Energy above the relaxed shape: 1.287 eV

{"atoms": ["C", "C", "O", "C", "C", "C", "C", "O", "N", "C", "O", "H", "H", "H", "H", "H", "H", "H", "H", "H"],
 "positions": [[0.19, -2.313, -1.959], [0.314, -1.114, -1.005], [1.157, -0.31, -1.039], [-0.788, -0.959, -0.02], [-0.685, 0.424, 0.846], [0.603, 0.502, 1.706], [1.027, 1.997, 1.314], [2.002, 2.492, 1.829], [0.269, 2.47, 0.255], [-0.73, 1.57, -0.116], [-1.447, 1.785, -1.021], [1.106, -2.492, -2.516], [-0.075, -3.248, -1.244], [-0.691, -2.138, -2.553], [-0.875, -1.826, 0.68], [-1.795, -1.024, -0.546], [-1.661, 0.473, 1.325], [1.282, -0.16, 1.415], [0.36, 0.522, 2.822], [0.459, 3.302, -0.21]],
 "forces": [[-0.294, -1.491, 2.826], [-2.696, -2.831, -0.403], [3.421, 2.59, -0.562], [-2.263, 0.558, 1.533], [-0.563, -3.255, -1.521], [-5.174, 5.447, 1.389], [1.714, -1.93, 0.588], [-0.554, 0.768, -0.378], [-0.018, -2.148, 2.114], [2.347, 0.924, 1.381], [-2.002, -0.156, -1.97], [-0.242, 0.052, -0.055], [0.695, 1.907, -1.805], [-0.126, -0.081, -0.508], [0.468, 0.588, -0.379], [1.173, 0.405, 0.383], [0.236, -0.017, 0.716], [2.992, -2.527, -0.945], [0.6, -0.292, -1.584], [0.288, 1.489, -0.82]]}

# COC[C@@H]1CC[C@@H](CC#N)CC1

Energy above the relaxed shape: 5.303 eV

{"atoms": ["C", "O", "C", "C", "C", "C", "C", "C", "C", "N", "C", "C", "H", "H", "H", "H", "H", "H", "H", "H", "H", "H", "H", "H", "H", "H", "H", "H", "H"],
 "positions": [[3.694, 2.435, 0.889], [2.476, 1.529, 1.177], [1.493, 1.746, 0.166], [0.566, 0.754, 0.354], [0.999, -0.613, 0.176], [-0.218, -1.43, 0.552], [-1.368, -1.427, -0.522], [-2.468, -2.284, -0.273], [-3.541, -2.467, -1.277], [-4.383, -2.31, -1.961], [-1.858, 0.067, -0.411], [-0.65, 1.035, -0.656], [3.199, 3.69, 0.974], [4.27, 2.274, 1.779], [4.128, 2.399, -0.005], [1.935, 1.479, -0.842], [1.147, 2.764, 0.181], [0.123, 0.989, 1.447], [1.353, -0.914, -0.761], [1.675, -0.874, 1.043], [0.234, -2.707, 0.422], [-0.636, -1.445, 1.644], [-1.016, -1.635, -1.53], [-2.047, -3.45, -0.219], [-2.85, -2.263, 0.755], [-2.704, 0.201, -1.231], [-2.292, 0.059, 0.48], [-0.289, 0.879, -1.665], [-1.211, 1.916, -0.549]],
 "forces": [[-6.204, 2.963, 5.38], [2.874, 2.237, -1.512], [4.918, 1.417, -1.629], [-7.122, 1.102, 1.518], [-0.767, -1.61, 4.684], [-0.35, -6.942, -0.857], [1.936, 4.078, 0.265], [-1.005, -7.247, 1.296], [6.995, 0.796, 6.288], [-6.736, 0.61, -5.744], [1.394, -1.727, -6.592], [-0.792, -2.391, 1.493], [1.571, -3.594, -0.231], [0.677, 0.062, -0.104], [1.597, -0.94, -3.622], [0.103, 1.011, 0.554], [-0.271, 0.473, -0.009], [0.743, -1.177, -2.019], [0.713, -0.101, -1.368], [0.128, 0.35, -1.473], [-1.283, 3.299, 0.701], [0.939, 0.633, -2.026], [0.583, 0.184, 0.019], [-0.59, 2.503, -0.108], [-0.453, 0.595, -0.34], [1.647, 0.135, 1.6], [-1.741, 0.96, 4.061], [-0.037, 0.208, -0.316], [0.535, 2.113, 0.091]]}

# COC(=O)/C=C/[C@H](O)CC(=O)O

Energy above the relaxed shape: 8.917 eV

{"atoms": ["C", "O", "C", "O", "C", "C", "C", "O", "C", "C", "O", "O", "H", "H", "H", "H", "H", "H", "H", "H", "H", "H"],
 "positions": [[2.142, 3.785, -1.863], [1.159, 2.8, -1.441], [1.4, 1.621, -1.014], [2.624, 1.12, -0.942], [0.068, 0.8, -0.674], [0.474, -0.382, -0.211], [-0.89, -1.22, 0.008], [-1.916, -0.455, -0.344], [-0.621, -1.702, 1.431], [-1.897, -2.616, 1.874], [-2.594, -2.961, 0.955], [-1.383, -3.372, 2.888], [3.048, 3.608, -0.822], [1.782, 4.873, -1.819], [2.739, 3.133, -2.682], [-0.713, 1.413, -0.791], [1.29, -0.68, -0.464], [-0.799, -2.058, -0.734], [-2.642, -1.193, 0.007], [0.124, -2.139, 1.619], [-0.662, -0.908, 1.984], [-2.435, -3.937, 3.169]],
 "forces": [[4.504, -3.52, 3.249], [-2.12, 3.2, -0.734], [4.437, -4.051, 0.368], [-5.236, 2.266, -0.238], [8.321, 1.099, -0.003], [-14.374, 3.002, 0.796], [7.592, -2.264, -1.006], [-5.284, -2.248, 2.477], [-14.346, 2.849, -4.269], [6.447, -0.336, -2.606], [-2.32, -0.135, 1.384], [-7.326, -1.963, 1.489], [-2.389, 1.049, -3.156], [0.26, -2.207, -0.759], [-1.324, 2.744, 1.167], [-3.351, 1.191, 0.018], [9.689, -3.773, -1.88], [-0.007, 0.166, 0.837], [1.496, 3.07, -1.612], [10.603, -6.643, 1.948], [-0.01, 4.834, 3.399], [4.737, 1.669, -0.868]]}